**Conformers of Cc1ccc(C[C@H](Br)c2ccco2)cc1, computed (isolated molecules, atoms numbered as in the SMILES, hydrogens last, ±0.1 kcal/mol)**

| conformer | shape | ΔE (kcal/mol) |
| --- | --- | --- |
| 1 | C4-C5-C6-C7 -92°; C5-C6-C7-Br8 -174°; C6-C7-C9-C10 -131° | 0.00 |
| 2 | C4-C5-C6-C7 83°; C5-C6-C7-Br8 -175°; C6-C7-C9-C10 -129° | 0.02 |
| 3 | C4-C5-C6-C7 -74°; C5-C6-C7-Br8 -65°; C6-C7-C9-C10 -132° | 1.25 |
| 4 | C4-C5-C6-C7 78°; C5-C6-C7-Br8 -168°; C6-C7-C9-C10 34° | 1.37 |
| 5 | C4-C5-C6-C7 80°; C5-C6-C7-Br8 66°; C6-C7-C9-C10 111° | 1.67 |